Calculated reaction thermochemistry (isolated molecules, 298.15 K, from a machine-learned potential, ±0.7 kcal/mol)

reaction                                                                              type                                heat of reaction (kcal/mol)  Gibbs energy of reaction (kcal/mol)  log10 K
CC(=O)NCC(CO)C(C)C ⇌ CC(=O)NCC(C=O)C(C)C + hydrogen, [H][H]                           loss of hydrogen from the alcohol   18.4                         8.5                                  -6.2
CC(=O)NCC(CO)C(C)C + methane, C ⇌ CC(=O)NCC(C)C(C)C + methanol, CO                    exchange of groups with methane     9.3                          6.2                                  -4.5
CC(=O)NCC(CO)C(C)C + methane, C ⇌ CC(C)C(C)CO + N-methylacetamide, CNC(C)=O           exchange of groups with methane     9.3                          4.8                                  -3.5
CC(=O)NCC(CO)C(C)C ⇌ C=C(CNC(C)=O)C(C)C + water, O                                    loss of water                       10.1                         -2.0                                 1.5
CC(=O)NCC(CO)C(C)C + chlorine, ClCl ⇌ CC(=O)NC(Cl)C(CO)C(C)C + hydrogen chloride, Cl  chlorination of a saturated carbon  -28.9                        -28.0                                20.5
CC(=O)NCC(CO)C(C)C + chlorine, ClCl ⇌ CC(=O)NCC(Cl)(CO)C(C)C + hydrogen chloride, Cl  chlorination of a saturated carbon  -32.0                        -31.0                                22.7
CC(=O)NCC(CO)C(C)C + water, O ⇌ acetic acid, CC(=O)O + CC(C)C(CN)CO                   hydrolysis of the C(=O)-N bond      7.6                          6.0                                  -4.4